**Geometry and vibrations, calculated (isolated molecules, Å, at the energy minimum)**

**COC[C@@H](CN)C[C@H]1CO1, C7H15NO2**

Frequencies (harmonic, cm-1): 35, 61, 82, 97, 142, 173, 191, 236, 269, 276, 336, 354, 386, 455, 536, 595, 787, 848, 859, 872, 917, 946, 948, 977, 1039, 1076, 1096, 1102, 1146, 1156, 1162, 1177, 1182, 1187, 1199, 1235, 1254, 1280, 1288, 1297, 1350, 1375, 1398, 1418, 1441, 1456, 1477, 1482, 1500, 1509, 1514, 1533, 1537, 1663, 2993, 3001, 3007, 3026, 3029, 3049, 3055, 3072, 3086, 3110, 3119, 3136, 3205, 3504, 3588
Zero-point energy: 139.9 kcal/mol
Entropy at 298.15 K (vibrations below 60 cm^-1 counted as 60): 447.6 J/(mol K)
Rotational constants (GHz): 1.757, 0.871, 0.637

25
C7H15NO2
H 0.032 1.114 -1.174
H 1.559 -1.575 -2.856
H -3.088 -2.458 0.143
H 0.008 0.045 2.409
H 1.556 0.192 -2.644
H -2.174 -1.934 -1.085
O 1.729 2.012 0.283
C 0.310 0.268 1.381
H -0.675 -2.096 0.721
H 0.168 -0.616 -3.408
C 2.211 2.006 1.630
C -1.478 -1.352 0.737
H -1.647 0.772 0.641
O 0.364 -0.912 -1.366
H 2.465 2.981 2.027
H 0.078 2.453 1.520
H -1.892 -1.340 1.747
C 0.938 -0.711 -2.636
C 0.817 1.678 1.340
H -1.383 0.153 -1.641
C -0.875 0.020 0.450
C -0.486 0.164 -1.011
H 1.127 -0.409 1.124
H 2.901 1.203 1.859
N -2.564 -1.661 -0.192

**COC[C@@H]1C[C@@H]1/C=C(/OC(F)(F)F)c1csnn1, C10H11F3N2O2S**

Frequencies (harmonic, cm-1): 13, 26, 40, 41, 63, 76, 98, 110, 156, 162, 206, 212, 231, 270, 318, 337, 363, 404, 441, 462, 483, 525, 548, 569, 576, 614, 648, 666, 698, 742, 794, 803, 806, 854, 876, 898, 911, 924, 962, 975, 1008, 1028, 1031, 1067, 1096, 1142, 1161, 1162, 1180, 1199, 1206, 1215, 1235, 1253, 1258, 1280, 1286, 1296, 1302, 1370, 1384, 1414, 1450, 1483, 1499, 1501, 1512, 1528, 1533, 1714, 2977, 2994, 3008, 3049, 3141, 3142, 3177, 3186, 3231, 3240, 3274
Zero-point energy: 131.7 kcal/mol
Entropy at 298.15 K (vibrations below 60 cm^-1 counted as 60): 567.2 J/(mol K)
Rotational constants (GHz): 0.454, 0.289, 0.208

29
C10H11F3N2O2S
C 1.632 -0.718 -1.962
C 0.397 -0.040 -1.584
N 3.804 -1.175 -1.738
H 1.355 1.092 2.602
O -0.821 -0.516 2.161
H 1.000 -1.935 -3.687
H -2.065 -2.092 2.370
H 1.641 3.247 1.358
N 2.806 -0.508 -1.285
C 1.082 1.298 0.435
F -2.345 -0.720 -1.061
C -0.781 0.892 2.223
H 2.115 1.025 0.303
C -1.572 -1.226 -2.025
H -1.047 1.232 3.231
H -1.522 1.318 1.534
C 0.799 2.620 1.112
C -2.109 -1.010 2.445
O -0.655 -0.349 -2.475
C 1.762 -1.606 -3.004
F -2.350 -1.549 -3.045
S 3.360 -2.123 -3.056
H -0.088 3.152 0.794
F -1.024 -2.339 -1.540
H -2.842 -0.631 1.725
C 0.600 1.349 1.874
C 0.154 0.830 -0.598
H -2.429 -0.729 3.453
H -0.859 1.210 -0.559

**CS(=O)(=O)[C@@H]1CC[C@H](C#N)C1, C7H11NO2S**

Frequencies (harmonic, cm-1): 38, 64, 118, 157, 190, 195, 233, 270, 306, 320, 368, 488, 502, 515, 532, 546, 639, 687, 781, 836, 895, 930, 946, 968, 977, 987, 1018, 1048, 1090, 1101, 1157, 1180, 1232, 1240, 1272, 1296, 1314, 1335, 1344, 1351, 1356, 1374, 1398, 1463, 1464, 1491, 1499, 1513, 2295, 3054, 3062, 3067, 3069, 3075, 3095, 3125, 3130, 3137, 3168, 3175
Zero-point energy: 112.2 kcal/mol
Entropy at 298.15 K (vibrations below 60 cm^-1 counted as 60): 433.9 J/(mol K)
Rotational constants (GHz): 2.068, 0.592, 0.539

22
C7H11NO2S
C 0.934 -1.389 -1.134
H 1.094 1.288 0.785
H -0.010 -1.483 -1.670
C 0.036 -3.047 0.526
H 1.692 -1.837 0.832
H -1.122 -0.720 0.636
H 0.013 -0.489 1.972
H -2.491 2.834 0.514
H 1.183 0.631 -1.954
C 0.723 -1.773 0.334
C -0.071 -0.580 0.892
C 0.501 0.638 0.143
C -1.681 2.217 0.895
H -1.025 2.806 1.529
H 1.680 -2.008 -1.627
C 1.341 0.078 -1.031
O -0.154 2.826 -1.116
O -1.650 0.855 -1.321
N -0.524 -4.048 0.675
S -0.782 1.680 -0.527
H -2.083 1.356 1.421
H 2.397 0.163 -0.775